Calculated binding of pairs of molecules (isolated molecules, best geometry found, against the relaxed molecules far apart, machine-learned potential, ±0.1 kcal/mol)

pair: energy gained on contact (kcal/mol); closest contact
- O=[N+]([O-])/C=N/O with hydrogen fluoride (F): 8.2; N···H 1.91 Å
- chloroform (ClC(Cl)Cl) with nitromethane (C[N+](=O)[O-]): 4.8; H···O 2.37 Å
- bromomethane (CBr) with cyclopentadiene (C1=CCC=C1): 3.3; H···H 2.53 Å
- C=C(C)CC=O with acetylene (C#C): 3.6; O···H 2.24 Å
- F/C=C/CCl with c1cnc[nH]1: 6.6; H···H 2.65 Å
- C#C/C=C/CO with acetylene (C#C): 4.2; H···C 2.45 Å
- BrCCCBr with tetrahydrofuran (C1CCOC1): 5.2; H···O 2.53 Å
- CS(=O)(=O)CN with chloromethane (CCl): 5.0; O···H 2.59 Å
- C#CC=C=C with benzene (c1ccccc1): 3.7; H···C 2.86 Å
- CSSCCCl with methylamine (CN): 4.8; H···N 2.38 Å
- C[C@@H](N)[N+](=O)[O-] with acetonitrile (CC#N): 7.1; H···N 2.37 Å
- OC[P@@H]CCF with acetylene (C#C): 1.3; O···H 2.20 Å

10
O=[N+]([O-])/C=N/O and F, energy gained on contact 8.2 kcal/mol
O 1.0959 -0.0867 -2.7445
N 0.5562 -0.4667 -1.7136
O 0.1323 -1.5834 -1.4874
C 0.4373 0.5625 -0.6866
N -0.0997 0.2195 0.4062
O -0.1616 1.2456 1.3042
H 0.8249 1.5326 -0.9570
H -0.5903 0.8314 2.0667
F -1.2715 -1.1224 2.3383
H -0.9235 -1.1325 1.4737

12
ClC(Cl)Cl and C[N+](=O)[O-], energy gained on contact 4.8 kcal/mol
Cl 2.8573 -2.2783 0.2145
C 1.7296 -1.1681 0.9805
Cl 2.2685 -0.7341 2.5953
Cl 0.1103 -1.8753 1.0375
H 1.6766 -0.2683 0.3824
C -1.8784 0.8552 -0.8759
N -0.4331 0.9869 -0.5725
O -0.1102 1.4974 0.4884
O 0.3488 0.5439 -1.4016
H -2.0398 1.2629 -1.8669
H -2.4315 1.3853 -0.1127
H -2.0981 -0.2075 -0.8690

16
CBr and C1=CCC=C1, energy gained on contact 3.3 kcal/mol
C -0.6078 1.9312 1.4197
Br -2.0985 2.4967 0.3179
H 0.0657 2.7739 1.5097
H -0.1277 1.0967 0.9233
H -1.0075 1.6429 2.3836
C 1.2422 -1.3148 0.2582
C -0.0571 -1.6692 0.2223
C -0.7317 -0.9679 -0.9179
C 0.3741 -0.1537 -1.5173
C 1.5113 -0.3683 -0.8274
H 1.9781 -1.6656 0.9653
H -0.5546 -2.3544 0.8900
H -1.5662 -0.3415 -0.5880
H -1.1438 -1.6796 -1.6394
H 0.2512 0.4952 -2.3696
H 2.4724 0.0784 -1.0303